Vibrations (computed, isolated molecules, harmonic):

**C1CNC[C@@H]2SCC[C@@H]2C1, C8H15NS**

Harmonic vibrations (cm^-1): 66, 150, 179, 253, 264, 313, 354, 381, 427, 472, 511, 531, 633, 691, 707, 780, 811, 858, 888, 896, 910, 947, 970, 990, 1034, 1054, 1070, 1091, 1095, 1124, 1166, 1193, 1197, 1211, 1242, 1254, 1272, 1296, 1314, 1334, 1352, 1359, 1369, 1377, 1398, 1408, 1427, 1482, 1486, 1487, 1494, 1502, 1505, 1512, 2940, 2986, 3019, 3026, 3038, 3048, 3060, 3064, 3066, 3073, 3078, 3082, 3091, 3125, 3556
Zero-point energy: 142.0 kcal/mol
Entropy at 298.15 K (vibrations below 60 cm^-1 counted as 60): 390.0 J/(mol K)
Rotational constants (GHz): 2.029, 0.918, 0.719

**C1CNCC[C@@H](CCN2CC[C@H]3CCCN[C@H]32)C1, C15H29N3**

Harmonic vibrations (cm^-1): 19, 30, 54, 68, 86, 114, 154, 154, 166, 191, 230, 255, 278, 295, 330, 350, 366, 384, 410, 425, 437, 466, 508, 558, 570, 616, 670, 706, 718, 743, 756, 788, 791, 832, 847, 852, 886, 889, 894, 910, 929, 948, 956, 971, 998, 1002, 1026, 1044, 1054, 1058, 1061, 1082, 1086, 1092, 1105, 1122, 1146, 1157, 1163, 1184, 1191, 1202, 1220, 1228, 1234, 1238, 1243, 1260, 1271, 1282, 1284, 1298, 1309, 1310, 1318, 1324, 1335, 1340, 1352, 1359, 1362, 1371, 1376, 1385, 1389, 1392, 1394, 1398, 1405, 1413, 1420, 1430, 1477, 1484, 1486, 1488, 1492, 1498, 1499, 1500, 1501, 1504, 1512, 1512, 1514, 1532, 2897, 2920, 2927, 2983, 2992, 3006, 3013, 3015, 3020, 3026, 3027, 3031, 3042, 3045, 3055, 3059, 3060, 3062, 3065, 3070, 3070, 3077, 3082, 3082, 3084, 3096, 3109, 3540, 3541
Zero-point energy: 274.9 kcal/mol
Entropy at 298.15 K (vibrations below 60 cm^-1 counted as 60): 556.1 J/(mol K)
Rotational constants (GHz): 1.024, 0.157, 0.151

**C1CNCC[C@@]23CSCC[C@@H]2SCC[C@@H]3C1, C13H23NS2**

Harmonic vibrations (cm^-1): 95, 104, 110, 131, 167, 171, 216, 239, 252, 268, 292, 304, 333, 342, 356, 383, 406, 430, 462, 474, 531, 547, 569, 624, 647, 685, 704, 716, 750, 775, 783, 804, 830, 840, 853, 877, 896, 931, 947, 970, 978, 994, 1021, 1028, 1041, 1054, 1074, 1092, 1116, 1122, 1138, 1151, 1162, 1190, 1200, 1214, 1228, 1236, 1245, 1262, 1280, 1289, 1300, 1316, 1325, 1327, 1335, 1349, 1359, 1367, 1373, 1381, 1385, 1388, 1401, 1413, 1420, 1461, 1472, 1475, 1476, 1487, 1492, 1494, 1501, 1502, 1516, 1518, 2963, 3018, 3021, 3026, 3031, 3032, 3035, 3038, 3040, 3047, 3062, 3065, 3078, 3083, 3086, 3088, 3090, 3093, 3101, 3102, 3117, 3162, 3568
Zero-point energy: 219.7 kcal/mol
Entropy at 298.15 K (vibrations below 60 cm^-1 counted as 60): 494.8 J/(mol K)
Rotational constants (GHz): 0.610, 0.420, 0.302

**C1CNCC[C@@]23CSCC[C@@H]2SCC[C@H]3C1, C13H23NS2**

Harmonic vibrations (cm^-1): 63, 88, 104, 136, 156, 173, 195, 220, 232, 258, 279, 303, 320, 334, 372, 377, 399, 436, 457, 490, 494, 514, 542, 616, 643, 696, 709, 730, 763, 768, 798, 821, 843, 865, 880, 892, 897, 940, 963, 987, 989, 1007, 1020, 1039, 1054, 1061, 1081, 1106, 1111, 1139, 1148, 1152, 1176, 1197, 1201, 1215, 1228, 1244, 1263, 1266, 1274, 1286, 1301, 1319, 1324, 1326, 1336, 1339, 1352, 1375, 1384, 1389, 1397, 1402, 1414, 1422, 1428, 1467, 1474, 1476, 1481, 1486, 1488, 1491, 1500, 1502, 1507, 1508, 2944, 2980, 2999, 3010, 3017, 3024, 3032, 3032, 3038, 3042, 3051, 3052, 3057, 3066, 3071, 3085, 3087, 3092, 3094, 3102, 3106, 3111, 3577
Zero-point energy: 219.5 kcal/mol
Entropy at 298.15 K (vibrations below 60 cm^-1 counted as 60): 504.0 J/(mol K)
Rotational constants (GHz): 0.602, 0.377, 0.295

**C1CNCC[C@@]23CSCC[C@H]2SCC[C@H]3C1, C13H23NS2**

Harmonic vibrations (cm^-1): 78, 109, 126, 136, 163, 194, 211, 238, 245, 273, 290, 298, 314, 340, 353, 391, 403, 432, 454, 473, 504, 525, 560, 574, 664, 705, 716, 748, 760, 778, 801, 814, 840, 853, 870, 878, 908, 918, 960, 973, 991, 1019, 1028, 1038, 1046, 1072, 1087, 1097, 1105, 1127, 1150, 1157, 1174, 1191, 1195, 1226, 1230, 1244, 1253, 1265, 1282, 1294, 1304, 1311, 1319, 1327, 1331, 1346, 1357, 1367, 1380, 1386, 1389, 1391, 1411, 1415, 1432, 1462, 1468, 1471, 1474, 1475, 1489, 1490, 1497, 1505, 1511, 1525, 2967, 2972, 2980, 2993, 3020, 3027, 3030, 3032, 3034, 3037, 3043, 3052, 3066, 3069, 3071, 3085, 3086, 3087, 3097, 3104, 3108, 3191, 3570
Zero-point energy: 219.7 kcal/mol
Entropy at 298.15 K (vibrations below 60 cm^-1 counted as 60): 495.3 J/(mol K)
Rotational constants (GHz): 0.543, 0.438, 0.298

**C1CNCC[C@@H]2[C@@H](C1)CS[C@H]1CNCC[C@H]21, C13H24N2S**

Harmonic vibrations (cm^-1): 38, 75, 92, 159, 186, 192, 212, 224, 253, 270, 290, 322, 344, 364, 382, 396, 410, 422, 467, 508, 511, 546, 552, 656, 690, 748, 752, 769, 791, 796, 848, 870, 884, 894, 910, 917, 928, 966, 989, 1005, 1012, 1038, 1062, 1066, 1079, 1096, 1105, 1113, 1130, 1151, 1155, 1162, 1179, 1188, 1195, 1212, 1228, 1257, 1265, 1274, 1281, 1285, 1302, 1309, 1326, 1330, 1346, 1358, 1363, 1364, 1375, 1380, 1384, 1391, 1394, 1400, 1404, 1408, 1419, 1479, 1481, 1485, 1486, 1489, 1493, 1497, 1498, 1499, 1514, 1538, 2991, 3002, 3010, 3017, 3017, 3020, 3024, 3025, 3027, 3028, 3032, 3037, 3049, 3055, 3058, 3064, 3070, 3077, 3086, 3092, 3093, 3100, 3510, 3576
Zero-point energy: 230.1 kcal/mol
Entropy at 298.15 K (vibrations below 60 cm^-1 counted as 60): 495.1 J/(mol K)
Rotational constants (GHz): 0.842, 0.319, 0.261